Computed electron affinities of radicals (gas phase, 298.15 K, ±0.02 eV):

{"radical": "COC(=O)COC(=O)[CH]N(C)C", "anion": "COC(=O)COC(=O)[CH-]N(C)C", "electron_affinity_ev": 1.355}
{"radical": "COC(=O)COC(=O)[CH]O", "anion": "COC(=O)COC(=O)[CH-]O", "electron_affinity_ev": 1.441}
{"radical": "[CH2]C(=O)NCC(=O)OCC(=O)OC", "anion": "[CH2-]C(=O)NCC(=O)OCC(=O)OC", "electron_affinity_ev": 1.737}
{"radical": "COC(=O)[CH]OC(=O)CN(C)C", "anion": "COC(=O)[CH-]OC(=O)CN(C)C", "electron_affinity_ev": 1.780}
{"radical": "COC(=O)COC(=O)[CH]NC(C)=O", "anion": "COC(=O)COC(=O)[CH-]NC(C)=O", "electron_affinity_ev": 1.876}
{"radical": "COC(=O)COC(=O)[CH]OC(C)=O", "anion": "COC(=O)COC(=O)[CH-]OC(C)=O", "electron_affinity_ev": 1.998}
{"radical": "COC(=O)[CH]OC(=O)CNC(C)=O", "anion": "COC(=O)[CH-]OC(=O)CNC(C)=O", "electron_affinity_ev": 2.007}
{"radical": "[CH2]C(=O)OCC(=O)OCC(=O)OC", "anion": "[CH2-]C(=O)OCC(=O)OCC(=O)OC", "electron_affinity_ev": 2.088}
{"radical": "COC(=O)[CH]OC(=O)COC(C)=O", "anion": "COC(=O)[CH-]OC(=O)COC(C)=O", "electron_affinity_ev": 2.109}
{"radical": "COC(=O)[CH]OC(=O)CO", "anion": "COC(=O)[CH-]OC(=O)CO", "electron_affinity_ev": 2.143}
{"radical": "COC(=O)COC(=O)C[O]", "anion": "COC(=O)COC(=O)C[O-]", "electron_affinity_ev": 2.562}
{"radical": "COC(=O)COC(=O)C[N]C(C)=O", "anion": "COC(=O)COC(=O)C[N-]C(C)=O", "electron_affinity_ev": 2.996}